Conformers, computed (isolated molecules, atoms numbered as in the SMILES, hydrogens last, ±0.4 kJ/mol):

C=C[C@@H](CC(C)=O)S/C=C/c1ccc(C#N)cc1

conformer	shape	relative energy (kJ/mol)
1	C1-C2-C3-C4 -8°; C2-C3-C4-C5 -173°; C3-C4-C5-C6 -126°; C2-C3-S8-C9 -64°; C3-S8-C9-C10 -148°	0.0
2	C1-C2-C3-C4 -9°; C2-C3-C4-C5 -167°; C3-C4-C5-C6 -150°; C2-C3-S8-C9 -61°; C3-S8-C9-C10 -154°	0.2
3	C1-C2-C3-C4 -8°; C2-C3-C4-C5 -168°; C3-C4-C5-C6 -133°; C2-C3-S8-C9 159°; C3-S8-C9-C10 149°	0.7
4	C1-C2-C3-C4 125°; C2-C3-C4-C5 -161°; C3-C4-C5-C6 -151°; C2-C3-S8-C9 178°; C3-S8-C9-C10 136°	1.6
5	C1-C2-C3-C4 119°; C2-C3-C4-C5 -75°; C3-C4-C5-C6 160°; C2-C3-S8-C9 63°; C3-S8-C9-C10 -158°	2.2

O=C(O)c1cc2cccc(Cl)c2[nH]1

conformer	shape	relative energy (kJ/mol)
1	O1-C2-O3-H14 0°; O1-C2-C4-C5 180°	0.0
2	O1-C2-O3-H14 0°; O1-C2-C4-C5 0°	4.6
3	O1-C2-O3-H14 -180°; O1-C2-C4-C5 -180°	19.3

COC(=O)[C@@H](C)CCC(C)(C)C

conformer	shape	relative energy (kJ/mol)
1	C1-O2-C3-O4 1°; O2-C3-C5-C6 96°; C3-C5-C7-C8 65°; C5-C7-C8-C9 -179°; C7-C8-C9-C10 -60°	0.0
2	C1-O2-C3-O4 0°; O2-C3-C5-C6 115°; C3-C5-C7-C8 63°; C5-C7-C8-C9 180°; C7-C8-C9-C10 62°	0.3
3	C1-O2-C3-O4 0°; O2-C3-C5-C6 -67°; C3-C5-C7-C8 58°; C5-C7-C8-C9 -179°; C7-C8-C9-C10 63°	2.2
4	C1-O2-C3-O4 -1°; O2-C3-C5-C6 152°; C3-C5-C7-C8 173°; C5-C7-C8-C9 -177°; C7-C8-C9-C10 -61°	3.7
5	C1-O2-C3-O4 1°; O2-C3-C5-C6 85°; C3-C5-C7-C8 172°; C5-C7-C8-C9 -175°; C7-C8-C9-C10 -61°	4.7